## Conformers (computed, isolated molecules, atoms numbered as in the SMILES, hydrogens last, machine-learned potential, ±0.4 kJ/mol)

### O=C[C@H](O)[C@@H](O)C(=O)O

conformer	shape	relative energy (kJ/mol)
1	O1-C2-C3-O4 -8°; C2-C3-O4-H12 15°; C2-C3-C5-O6 -64°; C3-C5-O6-H14 134°; C3-C5-C7-O8 -129°; hydrogen bond O4-H···O1 2.02 Å; hydrogen bond O6-H···O8 2.03 Å; hydrogen bond O9-H···O4 1.88 Å	0.00
2	O1-C2-C3-O4 4°; C2-C3-O4-H12 -6°; C2-C3-C5-O6 166°; C3-C5-O6-H14 -38°; C3-C5-C7-O8 60°; hydrogen bond O4-H···O1 1.99 Å; hydrogen bond O6-H···O4 2.09 Å; hydrogen bond O9-H···O6 1.91 Å	1.20
3	O1-C2-C3-O4 157°; C2-C3-O4-H12 -160°; C2-C3-C5-O6 156°; C3-C5-O6-H14 120°; C3-C5-C7-O8 -118°; hydrogen bond O4-H···O6 2.04 Å; hydrogen bond O6-H···O8 1.94 Å; hydrogen bond O9-H···O1 1.74 Å	1.98
4	O1-C2-C3-O4 -5°; C2-C3-O4-H12 6°; C2-C3-C5-O6 62°; C3-C5-O6-H14 60°; C3-C5-C7-O8 66°; hydrogen bond O4-H···O1 2.03 Å	5.33
5	O1-C2-C3-O4 3°; C2-C3-O4-H12 -8°; C2-C3-C5-O6 -74°; C3-C5-O6-H14 127°; C3-C5-C7-O8 -119°; hydrogen bond O4-H···O1 2.06 Å; hydrogen bond O6-H···O8 2.04 Å	7.67

### NCCOCOCCC(=O)O

conformer	shape	relative energy (kJ/mol)
1	H12-N1-C2-C3 69°; N1-C2-C3-O4 57°; C2-C3-O4-C5 99°; C3-O4-C5-O6 -68°; O4-C5-O6-C7 -69°	0.00
2	H12-N1-C2-C3 169°; N1-C2-C3-O4 -177°; C2-C3-O4-C5 -96°; C3-O4-C5-O6 71°; O4-C5-O6-C7 68°	4.69
3	H12-N1-C2-C3 72°; N1-C2-C3-O4 70°; C2-C3-O4-C5 -95°; C3-O4-C5-O6 -71°; O4-C5-O6-C7 -72°	6.05
4	H12-N1-C2-C3 166°; N1-C2-C3-O4 80°; C2-C3-O4-C5 -79°; C3-O4-C5-O6 89°; O4-C5-O6-C7 65°; hydrogen bond N1-H···O6 2.13 Å; hydrogen bond O11-H···O6 1.83 Å	7.77
5	H12-N1-C2-C3 -54°; N1-C2-C3-O4 61°; C2-C3-O4-C5 -173°; C3-O4-C5-O6 -68°; O4-C5-O6-C7 176°	8.58

### C#CCCCC(C)=O

conformer	shape	relative energy (kJ/mol)
1	C2-C3-C4-C5 58°; C3-C4-C5-C6 67°; C4-C5-C6-C7 -169°	0.00
2	C2-C3-C4-C5 -59°; C3-C4-C5-C6 -68°; C4-C5-C6-C7 172°	0.03
3	C2-C3-C4-C5 177°; C3-C4-C5-C6 70°; C4-C5-C6-C7 -175°	4.77
4	C2-C3-C4-C5 -180°; C3-C4-C5-C6 180°; C4-C5-C6-C7 -180°	6.35
5	C2-C3-C4-C5 -63°; C3-C4-C5-C6 179°; C4-C5-C6-C7 -88°	7.31

### Cc1ccc([C@H]2C=C(C(C)C)C2)cc1

conformer	shape	relative energy (kJ/mol)
1	C4-C5-C6-C7 140°; C7-C8-C9-C10 -1°	0.00
2	C4-C5-C6-C7 -47°; C7-C8-C9-C10 0°	0.19
3	C4-C5-C6-C7 -41°; C7-C8-C9-C10 -121°	1.66
4	C4-C5-C6-C7 -34°; C7-C8-C9-C10 120°	1.69